Computed heats of reaction (isolated molecules, 298.15 K, ±3 kJ/mol)

reaction: type | ΔH (kJ/mol) | Gibbs energy of reaction (kJ/mol)
C=CC(C=O)C(C)C + ClCl (chlorine) ⇌ C=CC(Cl)(C=O)C(C)C + Cl (hydrogen chloride): chlorination of a saturated carbon | -126 | -122
C=CC(C=O)C(C)C + C=CC=C (1,3-butadiene) ⇌ CC(C)C(C=O)C1CC=CCC1: Diels-Alder reaction with 1,3-butadiene | -159 | -95
C=CC(C=O)C(C)C + C (methane) ⇌ C=C (ethylene) + CC(C)C(C)C=O: exchange of groups with methane | 20 | 16
C=CC(C=O)C(C)C + CO (methanol) ⇌ C=CC(C(C)C)C(O)OC: addition of methanol to the carbonyl group | -45 | 11
C=CC(C=O)C(F)(F)F + OO (hydrogen peroxide) ⇌ C=CC(C(=O)O)C(F)(F)F + O (water): oxidation of the C(=O)-H group with hydrogen peroxide | -366 | -358
C=CC(C=O)C(F)(F)F + ClCl (chlorine) ⇌ C=CC(Cl)(C=O)C(F)(F)F + Cl (hydrogen chloride): chlorination of a saturated carbon | -101 | -96
C=CC(C=O)C(F)(F)F + CO (methanol) ⇌ C=CC(C(O)OC)C(F)(F)F: addition of methanol to the carbonyl group | -63 | -6
C=CC(C=O)C(F)(F)F + CN (methylamine) ⇌ C=CC(C=NC)C(F)(F)F + O (water): imine formation with methylamine | -29 | -22